Calculated isomers (gas phase, 298.15 K):

**C6H13O3P (±0.5 kcal/mol)**

| isomer | relative enthalpy (kcal/mol) |
| --- | --- |
| CO[P@](C)(=O)OCC1CC1 | 5.0 |
| C=C(C)CP(=O)(OC)OC | 0.4 |
| C=CCCO[P@](C)(=O)OC | 0.0 |

**C15H21N3O3S (±0.3 kcal/mol)**

| isomer | relative enthalpy (kcal/mol) |
| --- | --- |
| CCO[C@]12CC[C@H](C(C)=O)[C@@H]1C[C@@H](NC(=O)c1ccn[nH]1)S2 | 8.4 |
| CCO[C@]12CC[C@H](C(C)=O)[C@@H]1C[C@H](NC(=O)c1ccn[nH]1)S2 | 8.0 |
| CCO[C@]12CC[C@H](C(C)=O)[C@H]1C[C@@H](NC(=O)c1ccn[nH]1)S2 | 0.7 |
| CCO[C@]12CC[C@H](C(C)=O)[C@H]1C[C@H](NC(=O)c1ccn[nH]1)S2 | 0.0 |

**C8H8N4O (±0.6 kcal/mol)**

| isomer | relative enthalpy (kcal/mol) |
| --- | --- |
| c1cnnc(CNc2ccno2)c1 | 93.9 |
| O[C@H](c1ccccc1)n1cnnn1 | 65.0 |
| CC(=O)Nc1ccc(N=[N+]=[N-])cc1 | 57.8 |
| c1cc(NCc2nnco2)ccn1 | 57.2 |
| N#CNC(=O)c1cccc(NN)c1 | 57.2 |
| CCOc1ncnc2nccnc12 | 39.1 |
| N#Cc1ccc(NC(=O)NN)cc1 | 36.9 |
| O=C(Nc1cc[nH]c1)n1ccnc1 | 31.4 |
| CCc1cc(C#N)nc(C(N)=O)n1 | 26.3 |
| CC(=O)Nc1cc(N)cc(C#N)n1 | 16.3 |
| CC(=O)Nc1ncc2cc[nH]c2n1 | 11.3 |
| NC(=O)c1nc2ccc(N)cc2[nH]1 | 0.0 |

**C7H8N2 (±0.19 kcal/mol)**

| isomer | relative enthalpy (kcal/mol) |
| --- | --- |
| C#CC[C@H]1N[C@H]1CC#N | 1.6 |
| C#CC[C@H]1N[C@@H]1CC#N | 0.0 |